Computed acidities (isolated molecules, 298.15 K, ±0.5 kcal/mol):

N#Cc1ccc(C(=O)C(=O)CCO)cc1

ion formed: atom, deprotonation enthalpy (kcal/mol)
- N#Cc1ccc(C(=O)C(=O)[CH-]CO)cc1: C, 334.8

N#Cc1ccc(C(=O)C(=O)O)cc1

- N#Cc1ccc(C(=O)C(=O)[O-])cc1: O, 323.6

NC(=O)C(=O)B(O)O

- NC(=O)C(=O)B([O-])O: O, 338.7
- [NH-]C(=O)C(=O)B(O)O: N, 340.1

NC(=O)C(=O)C(=O)Br

- [NH-]C(=O)C(=O)C(=O)Br: N, 336.9

NC(=O)C(=O)C(=O)C1CCC1

- NC(=O)C(=O)C(=O)[C-]1CCC1: C, 341.2
- [NH-]C(=O)C(=O)C(=O)C1CCC1: N, 345.8

NC(=O)C(=O)C(=O)CO

- NC(=O)C(=O)C(=O)[CH-]O: C, 329.1
- [NH-]C(=O)C(=O)C(=O)CO: N, 336.5

NC(=O)C(=O)C=O

- [NH-]C(=O)C(=O)C=O: N, 342.7